# Calculated bond lengths and angles of Br[C@@H]1CNCC[C@@H]1/C=C\[C@@H]1NCC[C@@H]2CCNC[C@H]21 (isolated molecules, atoms numbered as in the SMILES, hydrogens last)

bond: length (Å)
- Br1-C2: 1.958
- C2-C3: 1.524
- C3-N4: 1.457
- N4-C5: 1.461
- C5-C6: 1.525
- C6-C7: 1.542
- C7-C8: 1.505
- C8=C9: 1.334
- C9-C10: 1.498
- C10-N11: 1.464
- N11-C12: 1.460
- C12-C13: 1.523
- C13-C14: 1.522
- C14-C15: 1.532
- C15-C16: 1.533
- C16-N17: 1.456
- N17-C18: 1.462
- C18-C19: 1.540
- C7-C2: 1.526
- C19-C10: 1.537
- C19-C14: 1.527

angle: value (degrees)
- Br1-C2-C3: 109.6
- Br1-C2-C7: 110.9
- C3-C2-C7: 113.0
- C2-C3-N4: 111.9
- C3-N4-C5: 112.1
- N4-C5-C6: 113.4
- C5-C6-C7: 111.0
- C6-C7-C8: 111.1
- C6-C7-C2: 107.3
- C8-C7-C2: 112.9
- C7-C8-C9: 125.3
- C8-C9-C10: 127.1
- C9-C10-N11: 109.0
- C9-C10-C19: 110.3